## Conformers of COc1ccc(CC(=O)C[C@@H](O)C=O)cc1, computed (isolated molecules, atoms numbered as in the SMILES, hydrogens last, machine-learned potential, ±0.1 kcal/mol)

| conformer | shape | ΔE (kcal/mol) |
| --- | --- | --- |
| 1 | C1-O2-C3-C4 2°; C5-C6-C7-C8 112°; C6-C7-C8-O9 129°; C7-C8-C10-C11 -148°; C8-C10-C11-O12 -64°; hydrogen bond O12-H···O9 1.98 Å | 0.00 |
| 2 | C1-O2-C3-C4 180°; C5-C6-C7-C8 69°; C6-C7-C8-O9 -100°; C7-C8-C10-C11 -167°; C8-C10-C11-O12 166°; hydrogen bond O12-H···O14 2.01 Å | 0.66 |
| 3 | C1-O2-C3-C4 179°; C5-C6-C7-C8 -61°; C6-C7-C8-O9 109°; C7-C8-C10-C11 145°; C8-C10-C11-O12 -71°; hydrogen bond O12-H···O14 2.03 Å | 0.98 |
| 4 | C1-O2-C3-C4 1°; C5-C6-C7-C8 126°; C6-C7-C8-O9 117°; C7-C8-C10-C11 149°; C8-C10-C11-O12 -70°; hydrogen bond O12-H···O14 2.03 Å | 1.02 |
| 5 | C1-O2-C3-C4 180°; C5-C6-C7-C8 -93°; C6-C7-C8-O9 -5°; C7-C8-C10-C11 169°; C8-C10-C11-O12 64°; hydrogen bond O12-H···O9 2.10 Å | 1.76 |